Geometry and vibrations of CC(C)c1ccc(C(C)(C)C)s1, C11H18S, computed (isolated molecules, Å, at the energy minimum)

30
CC(C)c1ccc(C(C)(C)C)s1
H -3.3893 0.8893 0.9192
H -1.6984 2.5170 1.9738
C 2.0737 1.0726 -1.9439
C 0.7201 -0.4303 -0.4903
H -0.6445 1.9567 3.2716
H 3.2679 -1.2505 -1.1233
C -3.2837 0.2551 1.8005
C 1.4331 -0.3131 -1.8163
C -1.6342 1.8460 2.8314
C -0.8249 -0.0874 1.4576
H -3.4747 -0.7737 1.4994
H 0.0778 -1.7073 2.5416
H 1.6962 -2.0717 0.5073
H 3.0329 -1.2895 -2.8724
H 2.1071 -2.3791 -1.8379
C 2.5253 -1.3753 -1.9114
H -1.8183 -0.2391 3.2814
C 0.9355 -1.3069 0.5350
C 0.4393 -0.5171 -2.9642
H 2.5989 1.1555 -2.8966
H 0.9560 -0.4456 -3.9223
H -0.3456 0.2391 -2.9435
C 0.0573 -1.1112 1.6406
H 2.7878 1.2418 -1.1382
H -0.0326 -1.4971 -2.8961
C -1.8857 0.4025 2.3988
H 1.3210 1.8598 -1.9001
H -4.0426 0.5537 2.5236
S -0.5768 0.6445 -0.0876
H -2.3786 2.1613 3.5625

Harmonic vibrations (cm^-1): 21, 40, 72, 124, 155, 223, 235, 239, 263, 276, 285, 287, 310, 327, 349, 367, 431, 458, 473, 543, 600, 611, 613, 679, 753, 816, 837, 885, 896, 933, 946, 956, 964, 972, 1008, 1045, 1055, 1072, 1094, 1140, 1177, 1229, 1239, 1246, 1259, 1298, 1326, 1342, 1386, 1400, 1401, 1402, 1422, 1428, 1485, 1489, 1492, 1494, 1496, 1506, 1508, 1509, 1512, 1521, 1543, 1596, 3026, 3028, 3031, 3032, 3033, 3036, 3103, 3105, 3106, 3111, 3111, 3112, 3115, 3115, 3119, 3121, 3200, 3222
Zero-point energy: 165.5 kcal/mol
Entropy at 298.15 K (vibrations below 60 cm^-1 counted as 60): 481.3 J/(mol K)
Rotational constants (GHz): 1.795, 0.455, 0.430